Conformers, computed (isolated molecules, atoms numbered as in the SMILES, hydrogens last, from a machine-learned potential, ±0.004 eV):

**CCOc1cc([C@@H](N)/N=N/c2cscn2)c(OC)cc1NN**

conformer: shape | ΔE (eV)
1: C1-C2-O3-C4 179°; C2-O3-C4-C5 2°; C5-C6-C7-N8 -3°; C6-C7-N8-H30 70°; C6-C7-N9-N10 130° | 0.000
2: C1-C2-O3-C4 68°; C2-O3-C4-C5 67°; C5-C6-C7-N8 -4°; C6-C7-N8-H30 69°; C6-C7-N9-N10 131° | 0.071
3: C1-C2-O3-C4 -179°; C2-O3-C4-C5 0°; C5-C6-C7-N8 -86°; C6-C7-N8-H30 -38°; C6-C7-N9-N10 133° | 0.104
4: C1-C2-O3-C4 176°; C2-O3-C4-C5 90°; C5-C6-C7-N8 -2°; C6-C7-N8-H30 68°; C6-C7-N9-N10 127° | 0.149
5: C1-C2-O3-C4 -76°; C2-O3-C4-C5 96°; C5-C6-C7-N8 -39°; C6-C7-N8-H30 -173°; C6-C7-N9-N10 116° | 0.154

**CCOc1cc([C@@H](OC)C(=O)OC)cc(SC)c1S(N)(=O)=O**

1: C1-C2-O3-C4 174°; C2-O3-C4-C5 80°; C5-C6-C7-O8 -16°; C6-C7-O8-C9 -173°; C6-C7-C10-O11 90° | 0.000
2: C1-C2-O3-C4 -180°; C2-O3-C4-C5 0°; C5-C6-C7-O8 -37°; C6-C7-O8-C9 -72°; C6-C7-C10-O11 90° | 0.028
3: C1-C2-O3-C4 170°; C2-O3-C4-C5 16°; C5-C6-C7-O8 -19°; C6-C7-O8-C9 -172°; C6-C7-C10-O11 90° | 0.033
4: C1-C2-O3-C4 -178°; C2-O3-C4-C5 -3°; C5-C6-C7-O8 -33°; C6-C7-O8-C9 -73°; C6-C7-C10-O11 18° | 0.063
5: C1-C2-O3-C4 79°; C2-O3-C4-C5 3°; C5-C6-C7-O8 -7°; C6-C7-O8-C9 -173°; C6-C7-C10-O11 91° | 0.068

**CCOc1cc(C)c(COC(=O)O)c2ncsc12**

1: C1-C2-O3-C4 -180°; C2-O3-C4-C5 1°; C6-C8-C9-O10 -68°; C8-C9-O10-C11 176°; C9-O10-C11-O12 0° | 0.000
2: C1-C2-O3-C4 180°; C2-O3-C4-C5 0°; C6-C8-C9-O10 56°; C8-C9-O10-C11 75°; C9-O10-C11-O12 3° | 0.027
3: C1-C2-O3-C4 -179°; C2-O3-C4-C5 -1°; C6-C8-C9-O10 70°; C8-C9-O10-C11 -130°; C9-O10-C11-O12 1° | 0.047
4: C1-C2-O3-C4 180°; C2-O3-C4-C5 0°; C6-C8-C9-O10 -79°; C8-C9-O10-C11 176°; C9-O10-C11-O12 -3° | 0.053
5: C1-C2-O3-C4 79°; C2-O3-C4-C5 3°; C6-C8-C9-O10 80°; C8-C9-O10-C11 -173°; C9-O10-C11-O12 3° | 0.101

**CCOc1cc(C)ccc1OC(=O)c1nnsn1**

1: C1-C2-O3-C4 -175°; C2-O3-C4-C5 -8°; C9-C10-O11-C12 114°; C10-O11-C12-O13 -8°; O11-C12-C14-N15 -177° | 0.000
2: C1-C2-O3-C4 -175°; C2-O3-C4-C5 -7°; C9-C10-O11-C12 114°; C10-O11-C12-O13 -7°; O11-C12-C14-N15 176° | 0.003
3: C1-C2-O3-C4 -70°; C2-O3-C4-C5 -20°; C9-C10-O11-C12 116°; C10-O11-C12-O13 -7°; O11-C12-C14-N15 178° | 0.041
4: C1-C2-O3-C4 -82°; C2-O3-C4-C5 2°; C9-C10-O11-C12 -113°; C10-O11-C12-O13 7°; O11-C12-C14-N15 -177° | 0.063
5: C1-C2-O3-C4 81°; C2-O3-C4-C5 0°; C9-C10-O11-C12 112°; C10-O11-C12-O13 -5°; O11-C12-C14-N15 4° | 0.066